**Calculated conformers (isolated molecules, atoms numbered as in the SMILES, hydrogens last, machine-learned potential, ±0.1 kcal/mol)**

**[N-]=[N+]=N/C=C\c1ccco1**

conformer: shape, energy above the lowest (kcal/mol)
- 1: N2-N3-C4-C5 180°; C4-C5-C6-C7 0°, 0.00
- 2: N2-N3-C4-C5 180°; C4-C5-C6-C7 -180°, 1.79
- 3: N2-N3-C4-C5 -34°; C4-C5-C6-C7 170°, 2.95

**C#C[C@@H](C=C)NC=C**

- 1: C2-C3-C4-C5 3°; C2-C3-N6-C7 66°; C3-N6-C7-C8 11°, 0.00
- 2: C2-C3-C4-C5 0°; C2-C3-N6-C7 67°; C3-N6-C7-C8 -145°, 0.68
- 3: C2-C3-C4-C5 140°; C2-C3-N6-C7 67°; C3-N6-C7-C8 11°, 0.91
- 4: C2-C3-C4-C5 -3°; C2-C3-N6-C7 164°; C3-N6-C7-C8 -14°, 1.09
- 5: C2-C3-C4-C5 -1°; C2-C3-N6-C7 -61°; C3-N6-C7-C8 146°, 1.18

**C#C[C@@H](C=C)N/C=C/C(F)(F)F**

- 1: C2-C3-C4-C5 3°; C2-C3-N6-C7 65°; C3-N6-C7-C8 10°; C7-C8-C9-F10 123°, 0.00
- 2: C2-C3-C4-C5 121°; C2-C3-N6-C7 152°; C3-N6-C7-C8 15°; C7-C8-C9-F10 120°, 0.59
- 3: C2-C3-C4-C5 -125°; C2-C3-N6-C7 73°; C3-N6-C7-C8 -13°; C7-C8-C9-F10 -2°, 1.37
- 4: C2-C3-C4-C5 0°; C2-C3-N6-C7 -63°; C3-N6-C7-C8 153°; C7-C8-C9-F10 124°, 1.42
- 5: C2-C3-C4-C5 -10°; C2-C3-N6-C7 -58°; C3-N6-C7-C8 -12°; C7-C8-C9-F10 -123°, 1.51